Bond dissociation enthalpy by substituent (computed, gas phase, 298.15 K, ±0.6 kcal/mol):

substituent: molecule | product | bond dissociation enthalpy (kcal/mol)
phenyl: N#CC(NC(=O)c1ccccc1)c1ccccc1 | N#CC(NC(=O)c1cc[c]cc1)c1ccccc1 + [H] | 113.0
bromo: N#CC(Br)NC(=O)c1ccccc1 | N#CC(Br)NC(=O)c1cc[c]cc1 + [H] | 113.1
hydroxymethyl: N#CC(CO)NC(=O)c1ccccc1 | N#CC(CO)NC(=O)c1cc[c]cc1 + [H] | 113.0
acetoxy: CC(=O)OC(C#N)NC(=O)c1ccccc1 | CC(=O)OC(C#N)NC(=O)c1cc[c]cc1 + [H] | 113.0
tert-butyl: CC(C)(C)C(C#N)NC(=O)c1ccccc1 | CC(C)(C)C(C#N)NC(=O)c1cc[c]cc1 + [H] | 113.0
vinyl: C=CC(C#N)NC(=O)c1ccccc1 | C=CC(C#N)NC(=O)c1cc[c]cc1 + [H] | 113.0
aminomethyl: N#CC(CN)NC(=O)c1ccccc1 | N#CC(CN)NC(=O)c1cc[c]cc1 + [H] | 112.9
H: N#CCNC(=O)c1ccccc1 | N#CCNC(=O)c1cc[c]cc1 + [H] | 113.0

isopropyl: CC(C)C(N)C(=O)OCC#N | CC(C)[CH]C(=O)OCC#N + [NH2] | 80.3
methoxycarbonyl: COC(=O)C(N)C(=O)OCC#N | COC(=O)[CH]C(=O)OCC#N + [NH2] | 82.8
cyano: N#CCOC(=O)C(N)C#N | N#C[CH]C(=O)OCC#N + [NH2] | 74.9
ethyl: CCC(N)C(=O)OCC#N | CC[CH]C(=O)OCC#N + [NH2] | 80.2
nitro: N#CCOC(=O)C(N)[N+](=O)[O-] | N#CCOC(=O)[CH][N+](=O)[O-] + [NH2] | 90.7
formyl: N#CCOC(=O)C(N)C=O | N#CCOC(=O)[CH]C=O + [NH2] | 77.8
phenyl: N#CCOC(=O)C(N)c1ccccc1 | N#CCOC(=O)[CH]c1ccccc1 + [NH2] | 69.7
carbamoyl: N#CCOC(=O)C(N)C(N)=O | N#CCOC(=O)[CH]C(N)=O + [NH2] | 80.0